Proton affinities, computed (gas phase, 298.15 K, ±2 kJ/mol):

**C=Cc1cc(OC)ccc1S(C)(=O)=O**

ion formed,atom,proton affinity (kJ/mol)
C=Cc1cc(OC)ccc1S(C)(=O)=[OH+],O,848.3
C=Cc1cc([OH+]C)ccc1S(C)(=O)=O,O,756.1

**C=Cc1cc(S)ccc1Cc1ccccc1**

ion formed,atom,proton affinity (kJ/mol)
C=Cc1cc([SH2+])ccc1Cc1ccccc1,S,806.8

**C=Cc1cc(SC)ccc1N**

ion formed,atom,proton affinity (kJ/mol)
C=Cc1cc(SC)ccc1[NH3+],N,900.0
C=Cc1cc([SH+]C)ccc1N,S,876.1

**C=Cc1ccc(C(C)C)c(S)c1**

ion formed,atom,proton affinity (kJ/mol)
C=Cc1ccc(C(C)C)c([SH2+])c1,S,810.9